Calculated geometry (isolated molecules, Å, at the energy minimum):

O=C(OC#Cn1cnnc1)c1cnc[nH]1, C8H5N5O2

20
O=C(OC#Cn1cnnc1)c1cnc[nH]1
O 1.321 1.135 -0.011
C 1.027 0.279 0.769
O -0.079 -0.554 0.603
C -0.796 -0.335 -0.474
C -1.495 -0.189 -1.435
N -2.282 -0.021 -2.523
C -3.390 0.783 -2.651
N -3.896 0.680 -3.842
N -3.111 -0.221 -4.550
C -2.166 -0.621 -3.754
C 1.722 -0.055 1.989
C 1.523 -0.984 2.985
N 2.495 -0.872 3.935
C 3.273 0.111 3.521
N 2.851 0.637 2.353
H -3.753 1.398 -1.848
H -1.384 -1.321 -3.985
H 0.735 -1.712 3.055
H 4.147 0.471 4.035
H 3.259 1.390 1.827

Rotational constants (GHz): 3.208, 0.193, 0.189

C=C[C@H]([SiH3])C[C@H](C=C)S(C)(=O)=O, C8H16O2SSi

28
C=C[C@H]([SiH3])C[C@H](C=C)S(C)(=O)=O
C -0.799 2.290 -2.349
C 0.201 1.797 -1.617
C 0.141 1.552 -0.141
Si 1.195 2.833 0.753
C 0.608 0.129 0.212
C -0.304 -0.935 -0.391
C -1.652 -1.106 0.243
C -2.043 -0.551 1.391
S 0.518 -2.531 -0.491
C 0.812 -2.994 1.188
O 1.791 -2.328 -1.123
O -0.417 -3.464 -1.050
H -0.685 2.465 -3.409
H -1.754 2.533 -1.902
H 1.144 1.558 -2.102
H -0.889 1.695 0.197
H 1.197 2.540 2.203
H 2.583 2.764 0.251
H 0.654 4.185 0.525
H 1.616 -0.024 -0.178
H 0.662 0.006 1.296
H -0.439 -0.725 -1.458
H -2.333 -1.752 -0.297
H -3.033 -0.736 1.779
H -1.403 0.101 1.969
H 1.268 -3.980 1.137
H 1.496 -2.286 1.646
H -0.135 -3.039 1.719

Rotational constants (GHz): 1.065, 0.402, 0.400